Conformers, calculated (isolated molecules, atoms numbered as in the SMILES, hydrogens last, ±0.4 kJ/mol)

Cc1ccc([C@H](C#N)C[S@](C)=O)cc1

conformer,shape,relative energy (kJ/mol)
1,C4-C5-C6-C7 -130°; C5-C6-C9-S10 -74°; C6-C9-S10-C11 87°,0.00
2,C4-C5-C6-C7 -155°; C5-C6-C9-S10 -166°; C6-C9-S10-C11 172°,0.21
3,C4-C5-C6-C7 32°; C5-C6-C9-S10 -167°; C6-C9-S10-C11 172°,0.26
4,C4-C5-C6-C7 -152°; C5-C6-C9-S10 -168°; C6-C9-S10-C11 172°,0.32

Cc1ccc([C@H](C#N)C[S@@](C)=O)cc1

conformer,shape,relative energy (kJ/mol)
1,C4-C5-C6-C7 -141°; C5-C6-C9-S10 -62°; C6-C9-S10-C11 -166°,0.00
2,C4-C5-C6-C7 -159°; C5-C6-C9-S10 -142°; C6-C9-S10-C11 -67°,2.33
3,C4-C5-C6-C7 -161°; C5-C6-C9-S10 -140°; C6-C9-S10-C11 -67°,2.56
4,C4-C5-C6-C7 -138°; C5-C6-C9-S10 -63°; C6-C9-S10-C11 95°,9.61

Cc1ccc([C@H](C#N)C[N+](=O)[O-])cc1

conformer,shape,relative energy (kJ/mol)
1,C4-C5-C6-C7 41°; C5-C6-C9-N10 -63°; C6-C9-N10-O11 -50°,0.00
2,C4-C5-C6-C7 -148°; C5-C6-C9-N10 -173°; C6-C9-N10-O11 -145°,3.74
3,C4-C5-C6-C7 31°; C5-C6-C9-N10 53°; C6-C9-N10-O11 -126°,9.19
4,C4-C5-C6-C7 -155°; C5-C6-C9-N10 53°; C6-C9-N10-O11 -133°,9.20